# Tautomeric equilibria (calculated, gas phase, 298.15 K, ±2 kJ/mol)

tautomer A: tautomer B, ΔH (A to B) (kJ/mol), ΔG (A to B) (kJ/mol)
CC(C)CNC(=O)c1cccc(C(C)C)c1: CC(C)CN=C(O)c1cccc(C(C)C)c1, 57, 56
CC(=O)c1ccc2c(C)c[nH]c2c1: C=C(O)C1C=CC2=C(C)C=NC2=C1, 193, 193
CC(=O)c1ccc2c(C)c[nH]c2c1: CC(O)=c1ccc2c(c1)N=CC=2C, 129, 126
CC(=O)c1ccc2c(C)c[nH]c2c1: CC(=O)c1ccc2c(c1)N=CC2C, 49, 51
CC(=O)c1ccc2c(C)c[nH]c2c1: C=C(O)c1ccc2c(c1)N=CC2C, 102, 105
NCC(O)CC(=O)O: NCC(O)C=C(O)O, 89, 90